**Conformers of N#C[C@]1(CC(=O)[C@H]2COC[C@H]3CCOCO[C@@H]32)CS[C@H]1S (computed, isolated molecules, atoms numbered as in the SMILES, hydrogens last, ±0.4 kJ/mol)**

| conformer | shape | ΔE (kJ/mol) |
| --- | --- | --- |
| 1 | C2-C3-C4-C5 -58°; C3-C4-C5-O6 -18°; C4-C5-C7-C8 140°; S19-C20-S21-H40 47°; C5 on C7 equatorial; C12 on C11 equatorial; O16 on C17 equatorial | 0.0 |
| 2 | C2-C3-C4-C5 -59°; C3-C4-C5-O6 -18°; C4-C5-C7-C8 138°; S19-C20-S21-H40 -157°; C5 on C7 equatorial; C12 on C11 equatorial; O16 on C17 equatorial | 3.0 |
| 3 | C2-C3-C4-C5 -163°; C3-C4-C5-O6 75°; C4-C5-C7-C8 139°; S19-C20-S21-H40 -156°; C5 on C7 equatorial; C12 on C11 equatorial; O16 on C17 equatorial | 17.2 |
| 4 | C2-C3-C4-C5 -59°; C3-C4-C5-O6 -19°; C4-C5-C7-C8 142°; S19-C20-S21-H40 -157° | 22.6 |